Conformers, calculated (isolated molecules, atoms numbered as in the SMILES, hydrogens last, ±0.004 eV):

**CC(=O)/C=C/C=C/C=C\Oc1ccccc1**

{"conformer": "1", "shape": "C1-C2-C4-C5 -1°; C4-C5-C6-C7 180°; C6-C7-C8-C9 -179°; C8-C9-O10-C11 -155°; C9-O10-C11-C12 31°", "energy_above_the_lowest_ev": 0.000}
{"conformer": "2", "shape": "C1-C2-C4-C5 180°; C4-C5-C6-C7 -180°; C6-C7-C8-C9 -178°; C8-C9-O10-C11 -157°; C9-O10-C11-C12 33°", "energy_above_the_lowest_ev": 0.018}
{"conformer": "3", "shape": "C1-C2-C4-C5 0°; C4-C5-C6-C7 -179°; C6-C7-C8-C9 -4°; C8-C9-O10-C11 -161°; C9-O10-C11-C12 -148°", "energy_above_the_lowest_ev": 0.089}
{"conformer": "4", "shape": "C1-C2-C4-C5 -180°; C4-C5-C6-C7 -178°; C6-C7-C8-C9 0°; C8-C9-O10-C11 -163°; C9-O10-C11-C12 -145°", "energy_above_the_lowest_ev": 0.105}

**CC(=O)/C=C/C=C\C=C/Oc1ccccc1**

{"conformer": "1", "shape": "C1-C2-C4-C5 0°; C4-C5-C6-C7 -179°; C6-C7-C8-C9 -179°; C8-C9-O10-C11 -157°; C9-O10-C11-C12 -150°", "energy_above_the_lowest_ev": 0.000}
{"conformer": "2", "shape": "C1-C2-C4-C5 179°; C4-C5-C6-C7 179°; C6-C7-C8-C9 -177°; C8-C9-O10-C11 -156°; C9-O10-C11-C12 -149°", "energy_above_the_lowest_ev": 0.003}
{"conformer": "3", "shape": "C1-C2-C4-C5 -2°; C4-C5-C6-C7 -176°; C6-C7-C8-C9 44°; C8-C9-O10-C11 -145°; C9-O10-C11-C12 -166°", "energy_above_the_lowest_ev": 0.060}

**CC(=O)/C=C/C=C\C=C\Oc1ccccc1**

{"conformer": "1", "shape": "C1-C2-C4-C5 -1°; C4-C5-C6-C7 179°; C6-C7-C8-C9 -179°; C8-C9-O10-C11 158°; C9-O10-C11-C12 150°", "energy_above_the_lowest_ev": 0.000}
{"conformer": "2", "shape": "C1-C2-C4-C5 1°; C4-C5-C6-C7 -180°; C6-C7-C8-C9 179°; C8-C9-O10-C11 1°; C9-O10-C11-C12 -94°", "energy_above_the_lowest_ev": 0.001}
{"conformer": "3", "shape": "C1-C2-C4-C5 -178°; C4-C5-C6-C7 -179°; C6-C7-C8-C9 179°; C8-C9-O10-C11 -160°; C9-O10-C11-C12 -150°", "energy_above_the_lowest_ev": 0.011}
{"conformer": "4", "shape": "C1-C2-C4-C5 -179°; C4-C5-C6-C7 -179°; C6-C7-C8-C9 179°; C8-C9-O10-C11 1°; C9-O10-C11-C12 -97°", "energy_above_the_lowest_ev": 0.014}
{"conformer": "5", "shape": "C1-C2-C4-C5 -175°; C4-C5-C6-C7 165°; C6-C7-C8-C9 -39°; C8-C9-O10-C11 -159°; C9-O10-C11-C12 -151°", "energy_above_the_lowest_ev": 0.075}